Computed effects of one substituent (isolated molecules, 298.15 K, machine-learned potential, ±2 kJ/mol)

Bond dissociation enthalpy:

substituent: molecule | product | bond dissociation enthalpy (kJ/mol)
hydroxy: CC(=O)CCCO | CC(=O)CC[CH]O + [H] | 388
carbamoyl: CC(=O)CCCC(N)=O | CC(=O)CC[CH]C(N)=O + [H] | 396
cyclopropyl: CC(=O)CCCC1CC1 | CC(=O)CC[CH]C1CC1 + [H] | 405
methyl: CCCCC(C)=O | C[CH]CCC(C)=O + [H] | 414
methylsulfinyl: CC(=O)CCCS(C)=O | CC(=O)CC[CH]S(C)=O + [H] | 414
aminomethyl: CC(=O)CCCCN | CC(=O)CC[CH]CN + [H] | 414
cyanomethyl: CC(=O)CCCCC#N | CC(=O)CC[CH]CC#N + [H] | 416
H: CCCC(C)=O | [CH2]CCC(C)=O + [H] | 424

Loss of hydrogen from the alcohol:

substituent: molecule | product | reaction enthalpy (kJ/mol)
benzyl: [N-]=[N+]=NCC(O)CCc1ccccc1 | [N-]=[N+]=NCC(=O)CCc1ccccc1 + [H][H] | 68
methyl: CCC(O)CN=[N+]=[N-] | CCC(=O)CN=[N+]=[N-] + [H][H] | 70
H: CC(O)CN=[N+]=[N-] | CC(=O)CN=[N+]=[N-] + [H][H] | 71
ethynyl: C#CCC(O)CN=[N+]=[N-] | C#CCC(=O)CN=[N+]=[N-] + [H][H] | 79
acetamido: CC(=O)NCC(O)CN=[N+]=[N-] | CC(=O)NCC(=O)CN=[N+]=[N-] + [H][H] | 80
carbamoyl: [N-]=[N+]=NCC(O)CC(N)=O | [N-]=[N+]=NCC(=O)CC(N)=O + [H][H] | 82
nitro: [N-]=[N+]=NCC(O)C[N+](=O)[O-] | [N-]=[N+]=NCC(=O)C[N+](=O)[O-] + [H][H] | 92

Proton affinity:

substituent: molecule | product | proton affinity (kJ/mol)
fluoro: Fc1ccc(S)nc1 | Fc1ccc(S)[nH+]c1 | 895
bromo: Sc1ccc(Br)cn1 | Sc1ccc(Br)c[nH+]1 | 900
carbamoyl: NC(=O)c1ccc(S)nc1 | NC(=O)c1ccc(S)[nH+]c1 | 909
vinyl: C=Cc1ccc(S)nc1 | C=Cc1ccc(S)[nH+]c1 | 925
phenyl: Sc1ccc(-c2ccccc2)cn1 | Sc1ccc(-c2ccccc2)c[nH+]1 | 935
ethyl: CCc1ccc(S)nc1 | CCc1ccc(S)[nH+]c1 | 936
hydroxymethyl: OCc1ccc(S)nc1 | OCc1ccc(S)[nH+]c1 | 937
isopropyl: CC(C)c1ccc(S)nc1 | CC(C)c1ccc(S)[nH+]c1 | 939